**Calculated reaction enthalpies from bond strengths (gas phase, 298.15 K, bond dissociation enthalpies in kJ/mol, ±2 kJ/mol)**

CCN=CCC(C)=O + hydrogen ([H][H]) → methane (C) + CCN=CCC=O
Broken: C-C in CCN=CCC(C)=O 354.3, H-H in hydrogen ([H][H]) 435.4
Formed: C-H in methane (C) 438.0, C-H in CCN=CCC=O 373.4
ΔH = 789.7 - 811.4 = -21.7 kJ/mol

OC(CS)C(O)Cc1ccccc1 + ammonia (N) → NCC(O)C(O)Cc1ccccc1 + hydrogen sulfide (S)
Broken: C-S in OC(CS)C(O)Cc1ccccc1 321.0, N-H in ammonia (N) 448.6
Formed: C-N in NCC(O)C(O)Cc1ccccc1 375.0, S-H in hydrogen sulfide (S) 380.5
ΔH = 769.6 - 755.5 = 14.1 kJ/mol

COCNc1cccc([N+](=O)[O-])c1 + hydrogen fluoride (F) → O=[N+]([O-])c1cccc(NCF)c1 + methanol (CO)
Broken: C-O in COCNc1cccc([N+](=O)[O-])c1 340.1, F-H in hydrogen fluoride (F) 570.3
Formed: C-F in O=[N+]([O-])c1cccc(NCF)c1 456.0, O-H in methanol (CO) 438.1
ΔH = 910.4 - 894.1 = 16.3 kJ/mol